Distorted molecules: calculated positions (Å) and forces (eV/Å, ±0.009); atoms in the order of the SMILES, hydrogens last

**C[S@](=O)\C=C/C=C/C=C/c1ccncc1**

Energy above the relaxed shape: 1.770 eV

atom	x (Å)	y (Å)	z (Å)	Fx (eV/Å)	Fy (eV/Å)	Fz (eV/Å)
C1	3.931	1.596	4.110	0.266	-0.565	-1.877
S2	3.076	0.019	3.799	0.434	-0.900	-3.151
O3	3.359	-0.343	2.279	-0.685	0.970	3.427
C4	1.397	0.577	4.001	0.961	-0.746	-3.732
C5	0.447	0.634	3.040	-0.845	-0.213	0.888
C6	0.516	0.153	1.661	-4.285	1.311	0.817
C7	-0.642	0.207	0.896	3.104	-0.488	-0.314
C8	-0.653	-0.200	-0.495	-2.435	1.016	2.448
C9	-1.762	-0.164	-1.226	0.971	-0.677	-2.505
C10	-1.791	-0.593	-2.682	-3.409	1.723	3.415
C11	-3.064	-0.527	-3.333	0.800	1.539	5.584
C12	-3.204	-0.892	-4.533	0.020	-2.755	-8.124
N13	-2.134	-1.426	-5.335	-2.696	1.529	1.214
C14	-1.013	-1.394	-4.705	2.172	-1.470	-0.941
C15	-0.769	-1.023	-3.376	1.029	-0.703	-1.691
H16	4.999	1.266	4.004	-0.917	0.723	0.314
H17	3.633	2.297	3.274	0.402	-0.680	1.092
H18	3.651	1.926	5.094	0.152	0.304	0.336
H19	1.243	0.988	4.905	-0.614	1.136	3.164
H20	-0.549	0.998	3.462	1.237	-0.394	-1.033
H21	1.375	-0.274	1.318	2.201	-0.887	-0.886
H22	-1.520	0.620	1.269	-1.376	0.651	0.833
H23	0.220	-0.542	-0.845	3.083	-1.314	-1.470
H24	-2.626	0.268	-0.815	-1.205	0.284	0.360
H25	-3.929	-0.228	-2.780	-0.253	0.366	0.377
H26	-4.135	-0.860	-5.124	0.413	0.010	0.740
H27	-0.199	-1.830	-5.295	0.077	0.303	0.350
H28	0.174	-1.154	-2.949	1.400	-0.071	0.365

**C=Cc1cccc([Si](C)(C)C)c1**

Energy above the relaxed shape: 6.667 eV

atom	x (Å)	y (Å)	z (Å)	Fx (eV/Å)	Fy (eV/Å)	Fz (eV/Å)
C1	0.777	4.431	0.941	-0.672	2.765	2.812
C2	0.677	3.293	0.247	-0.388	1.621	2.055
C3	0.351	2.004	0.853	1.371	-0.871	-0.459
C4	0.274	1.680	2.241	0.939	5.700	-1.790
C5	0.005	0.426	2.552	-1.265	-4.109	4.341
C6	-0.311	-0.626	1.666	2.599	4.327	-1.488
C7	-0.002	-0.260	0.290	-3.479	-9.369	2.794
Si8	-0.360	-1.770	-0.867	1.644	2.470	-3.936
C9	-0.542	-3.441	-0.254	3.510	15.319	15.495
C10	-1.914	-1.325	-2.135	3.776	0.626	6.349
C11	1.299	-1.795	-1.995	-1.176	1.079	-1.484
C12	0.363	0.911	-0.047	-0.240	7.172	-4.316
H13	0.543	4.565	2.097	0.685	-0.747	-2.421
H14	0.942	5.478	0.503	-0.108	-1.974	0.225
H15	0.762	3.554	-0.772	0.145	-1.186	-1.392
H16	0.452	2.582	2.968	-0.429	-2.273	-1.099
H17	0.008	0.196	3.680	-0.155	0.181	-1.742
H18	-0.343	-1.600	2.013	-0.602	-1.689	0.459
H19	-1.440	-3.273	0.633	1.845	-0.594	-2.361
H20	0.338	-3.628	0.600	-1.796	0.282	-2.431
H21	-0.725	-4.161	-0.637	-3.936	-15.657	-9.109
H22	-1.654	-0.411	-2.421	0.684	3.872	-1.544
H23	-1.903	-1.986	-2.817	-0.296	-4.685	-4.987
H24	-2.691	-1.326	-1.488	-2.855	-0.021	1.528
H25	2.271	-1.999	-1.542	-0.352	-0.535	0.387
H26	1.037	-2.610	-2.790	0.885	1.616	0.987
H27	1.545	-0.724	-2.478	-1.041	-2.349	0.586
H28	0.311	1.245	-1.202	0.705	-0.973	2.540

**COC(=O)C(COC(F)(F)F)(OC)OC**

Energy above the relaxed shape: 5.096 eV

atom	x (Å)	y (Å)	z (Å)	Fx (eV/Å)	Fy (eV/Å)	Fz (eV/Å)
C1	0.663	2.076	2.613	2.127	1.779	1.546
O2	0.301	0.930	1.814	2.057	-0.440	7.922
C3	-0.011	1.102	0.683	-0.935	7.109	-11.104
O4	0.090	2.306	-0.007	-0.820	-6.205	3.816
C5	-0.437	-0.178	-0.076	-0.908	3.619	-2.022
C6	0.219	-0.188	-1.413	1.813	2.352	-3.572
O7	1.762	-0.415	-1.329	-8.994	0.633	9.157
C8	2.370	-0.448	-2.336	3.874	1.240	-7.734
F9	2.332	0.776	-3.078	-0.768	-1.865	-0.014
F10	2.000	-1.507	-3.129	0.522	1.032	-0.523
F11	3.620	-0.521	-2.022	2.645	-1.028	-0.383
O12	-0.113	-1.155	0.691	0.073	-5.438	2.392
C13	-0.401	-2.480	0.132	10.560	-0.032	1.693
O14	-1.834	-0.110	-0.426	1.660	-0.049	0.296
C15	-2.656	0.112	0.701	0.568	-1.655	1.506
H16	-0.109	2.856	2.523	-0.295	-0.799	0.504
H17	1.536	2.717	2.157	-1.152	-2.009	0.659
H18	0.934	1.724	3.748	-0.957	0.741	-3.208
H19	-0.247	-0.872	-2.112	0.365	-0.809	0.309
H20	0.134	0.806	-2.012	0.098	-1.424	1.760
H21	0.426	-2.701	-0.767	-1.697	0.460	2.544
H22	-0.360	-3.336	0.821	0.458	1.067	0.418
H23	-1.184	-2.566	-0.336	-8.650	0.072	-4.454
H24	-2.535	1.122	1.107	-0.228	0.002	-0.267
H25	-3.611	-0.068	0.214	-0.430	0.120	1.073
H26	-2.372	-0.641	1.619	-0.988	1.528	-2.317